Geometry, calculated (gas phase, Å, at the energy minimum)

CC(=O)N[C@@H]1[C@H](Oc2ccc[nH]2)[C@H]1C(C)C, C12H18N2O2:

34
CC(=O)N[C@@H]1[C@H](Oc2ccc[nH]2)[C@H]1C(C)C
O -1.7701 -0.4821 -2.3145
H 0.7202 0.6022 -1.7324
H 3.5846 3.2376 -0.3215
H -1.6371 -5.1948 1.4445
H -3.7343 1.2388 -2.7351
O -0.3945 -0.7879 1.1641
C -1.6346 -3.7837 -0.2201
C -2.0506 0.5210 -1.6684
H -1.4176 1.9529 -0.3658
C -1.4321 -4.2080 1.0685
H 2.0275 3.0783 -1.1388
C 3.1776 1.2987 1.6107
C 0.2047 0.6782 -0.7837
C 0.5862 -0.3349 0.2788
H 0.4279 1.6229 1.1782
C -0.8041 -2.0686 0.9217
H -4.1152 0.4347 -1.2177
H 2.9027 0.8526 -0.4635
H 2.0957 3.6178 0.5417
H -3.4806 2.0899 -1.1956
H 1.3312 -1.0772 0.0159
N -1.2474 -2.4684 -0.3045
C -3.4273 1.1273 -1.6988
N -1.1418 1.1366 -0.8797
C 2.4436 1.4994 0.2910
H 4.2330 1.5512 1.5131
C 0.9993 1.0861 0.4262
H -2.0127 -4.3004 -1.0831
H 3.1005 0.2665 1.9509
C 2.5445 2.9418 -0.1887
H -0.6075 -3.0831 2.8401
H -1.3284 -1.8726 -1.1210
H 2.7494 1.9395 2.3834
C -0.8929 -3.1123 1.8041

Rotational constants (GHz): 0.659, 0.376, 0.261

CC(=O)N[C@@H]1[C@@H](S)[C@@H](NN)CCC[C@@]1(C(F)F)N(C)C, C12H24F2N4OS:

44
CC(=O)N[C@@H]1[C@@H](S)[C@@H](NN)CCC[C@@]1(C(F)F)N(C)C
H 2.0934 -0.5324 -2.6922
C -1.2741 -1.2076 -0.3698
H -0.6561 -3.4361 0.2499
H 1.9347 -1.5974 4.0486
N 0.8335 -1.3757 1.0356
C 0.9177 0.0870 -0.9486
F 2.5969 -1.6443 -1.1248
H 0.7312 1.6364 -2.4046
N 1.9865 0.8690 -0.2884
C -1.1700 1.6519 -1.3906
N -2.5077 0.3836 1.0514
C 1.5982 -2.1730 3.1910
C 0.0577 0.9123 -1.9413
C 1.6275 -0.9715 -1.8117
C -2.4461 0.8190 -1.3469
H 0.7520 1.7558 1.1847
C 1.5212 2.0262 0.4675
H 3.6151 0.4561 -1.5733
H -3.7821 1.5599 2.0090
H 1.0461 -3.0357 3.5608
N -3.8419 0.8006 1.3456
H -0.2777 0.2616 -2.7536
H -0.9809 2.0558 -0.3975
O -0.2263 -0.6570 2.9009
H 1.1412 2.8338 -0.1728
H -2.6110 0.3458 -2.3196
H -4.3592 0.0477 1.7894
H -0.3015 0.2742 0.7860
H -1.1762 -1.4821 -1.4133
C 3.0727 1.3009 -1.1580
H -3.2975 1.4737 -1.1575
H 2.3681 2.4173 1.0286
H 3.7778 1.8641 -0.5503
C 0.6567 -1.3223 2.3785
C -2.4714 -0.2522 -0.2622
H 2.7516 1.9595 -1.9781
F 0.7638 -1.9246 -2.2492
H 1.6667 -1.8073 0.6810
H 2.4565 -2.5207 2.6202
H -1.3497 2.5099 -2.0409
S -1.7608 -2.7291 0.5069
C 0.0401 -0.5446 0.1599
H -2.1399 -0.2356 1.7686
H -3.3770 -0.8528 -0.4191

Rotational constants (GHz): 0.373, 0.294, 0.249